# Enthalpies of isomers (calculated, isolated molecules, 298.15 K)

## C15H27N4OP (±1.3 kJ/mol)

isomer: enthalpy above the lowest of these (kJ/mol)
- CP(C)c1nnc([C@@H](O)[C@@H]2CC[C@H]3CCC[C@@H]3CCN2)[nH]1: 0
- CP(C)c1nnc([C@@H](O)[C@H]2CC[C@@H]3CCC[C@H]3CCN2)[nH]1: 2
- CP(C)c1nnc([C@@H](O)[C@@H]2CC[C@@H]3CCC[C@@H]3CCN2)[nH]1: 23
- CP(C)c1nnc([C@@H](O)[C@H]2CC[C@@H]3CCC[C@@H]3CCN2)[nH]1: 25

## C14H22N2O (±1.1 kJ/mol)

- CN(C[C@@H]1OCCCC[C@@H]1N)c1ccccc1: 0
- CN(C[C@@H]1OCCCC[C@H]1N)c1ccccc1: 1

## C9H9F3O3 (±3 kJ/mol)

- CCc1cc(C(=O)OC)c(C(F)(F)F)o1: 0
- CCc1cc(C(F)(F)F)oc1C(=O)OC: 1
- O=C(Cc1ccco1)C[C@@H](O)C(F)(F)F: 21
- CC(=O)c1oc(C(F)(F)F)cc1CCO: 22
- O=C(O)C/C=C/C=C/C=C\OC(F)(F)F: 41
- CC(=O)O/C=C/C=C/C=C\OC(F)(F)F: 71

## C4H7ClN6O (±0.9 kJ/mol)

- CN(CCl)c1nnn(/C=N/O)n1: 0
- CN(CCl)c1nnn(/C=N\O)n1: 2

## C12H12O3 (±3 kJ/mol)

- CCc1cc2ccc(OC(C)=O)cc2o1: 0
- O=C[C@@H](/C=C\Oc1ccccc1)[C@@H]1CO1: 263

## C6H12N2O3 (±0.9 kJ/mol)

- COC(=O)C/N=C(\CN)OC: 0
- COC(=O)C/N=C(/CN)OC: 17